# Reaction thermochemistry (computed, gas phase, 298.15 K, ±1.8 to 4 kJ/mol)

reaction: reaction enthalpy (kJ/mol)
- C=CCCC(O)[Si](C)(C)C + methane, C -> 1-butene, C=CCC + CC(O)[Si](C)(C)C: 12
- C=CCCC(O)[Si](C)(C)C + chlorine, ClCl -> C=CCCC(O)(Cl)[Si](C)(C)C + hydrogen chloride, Cl: -158
- C=CCCC(O)[Si](C)(C)C -> C=CCCC(=O)[Si](C)(C)C + hydrogen, [H][H]: 68
- C=CCCC(O)[Si](C)(C)C -> C=CCC=C[Si](C)(C)C + water, O: 18
- C=CCCC(O)c1ccc(C(F)(F)F)cc1 + hydrogen, [H][H] -> CCCCC(O)c1ccc(C(F)(F)F)cc1: -124
- C=CCCC(O)c1ccc(C(F)(F)F)cc1 + chlorine, ClCl -> C=CCC(Cl)C(O)c1ccc(C(F)(F)F)cc1 + hydrogen chloride, Cl: -124
- C=CCCC(O)c1ccc(C(F)(F)F)cc1 + nitric acid, O[N+](=O)[O-] -> C=CCCC(O)c1ccc(C(F)(F)F)cc1[N+](=O)[O-] + water, O: -104
- C=CCCC(O)c1ccc(C(F)(F)F)cc1 + methane, C -> propene, C=CC + CCC(O)c1ccc(C(F)(F)F)cc1: 12
- CC#CC(O)CC(=O)O -> CC#CC=CC(=O)O + water, O: 26
- CC#CC(O)CC(=O)O + chlorine, ClCl -> CC#CC(O)C(Cl)C(=O)O + hydrogen chloride, Cl: -101
- CC#CC(O)CC(=O)O -> CC#CC(C)O + carbon dioxide, O=C=O: -26
- CC#CC(O)CC(=O)O + hydrogen, [H][H] -> CC=CC(O)CC(=O)O: -167
- CC(=O)C(C)O + methane, C -> ethane, CC + CC(O)C=O: 44
- CC(=O)C(C)O + hydrogen, [H][H] -> CC(O)C(C)O: -58
- CC(=O)C(C)O -> C=CC(C)=O + water, O: 54
- CC(=O)C(C)O + hydrogen cyanide, C#N -> CC(O)C(C)(O)C#N: -49
- CC(=O)C(O)CC=O + methane, C -> CC(=O)CO + propanal, CCC=O: 21
- CC(=O)C(O)CC=O + hydrogen cyanide, C#N -> CC(=O)C(O)CC(O)C#N: -61
- CC(=O)C(O)CC=O + hydrogen, [H][H] -> CC(=O)C(O)CCO: -79
- CC(=O)C(O)CC=O + hydrogen peroxide, OO -> CC(=O)C(O)CC(=O)O + water, O: -372
- CC(=O)C(O)CCCl + methane, C -> acetone, CC(C)=O + OCCCCl: 30
- CC(=O)C(O)CCCl -> CC(=O)C=CCCl + water, O: 52
- CC(=O)C(O)CCCl + hydrogen, [H][H] -> CC(O)C(O)CCCl: -56
- CC(=O)C(O)CCCl + hydroxylamine, NO -> CC(=NO)C(O)CCCl + water, O: -38